Acidities of CS(=O)(=O)CCCC#N, calculated (gas phase, 298.15 K, from a machine-learned potential, ±0.02 eV):

ion formed,atom,deprotonation enthalpy (eV)
CS(=O)(=O)[CH-]CCC#N,C,15.477
[CH2-]S(=O)(=O)CCCC#N,C,15.522
CS(=O)(=O)CC[CH-]C#N,C,15.588